Reaction enthalpies from bond strengths, computed (isolated molecules, 298.15 K, bond dissociation enthalpies in kJ/mol, ±2 kJ/mol)

Cc1ccc(CC(Cl)Oc2ccccc2)cc1 + hydrogen fluoride, F -> FC(Cl)Oc1ccccc1 + Cc1ccc(C)cc1
Broken: C-C in Cc1ccc(CC(Cl)Oc2ccccc2)cc1 326, F-H in hydrogen fluoride, F 570
Formed: C-F in FC(Cl)Oc1ccccc1 474, C-H in Cc1ccc(C)cc1 373
ΔH = 896 - 847 = 49 kJ/mol

ClC(Cl)Cc1ccco1 + chlorine, ClCl -> hydrogen chloride, Cl + ClC(Cl)(Cl)Cc1ccco1
Broken: H-C in ClC(Cl)Cc1ccco1 402, Cl-Cl in chlorine, ClCl 242
Formed: H-Cl in hydrogen chloride, Cl 431, C-Cl in ClC(Cl)(Cl)Cc1ccco1 308
ΔH = 644 - 739 = -95 kJ/mol

ClCC(Cl)c1ccc(Cl)cc1 + chlorine, ClCl -> ClCC(Cl)c1ccc(Cl)c(Cl)c1 + hydrogen chloride, Cl
Broken: C-H in ClCC(Cl)c1ccc(Cl)cc1 480, Cl-Cl in chlorine, ClCl 242
Formed: C-Cl in ClCC(Cl)c1ccc(Cl)c(Cl)c1 404, H-Cl in hydrogen chloride, Cl 431
ΔH = 722 - 835 = -113 kJ/mol

ClCCCCl + chloromethane, CCl -> CCCCl + dichloromethane, ClCCl
Broken: C-C in ClCCCCl 371, C-Cl in chloromethane, CCl 350
Formed: C-C in CCCCl 375, C-Cl in dichloromethane, ClCCl 330
ΔH = 721 - 705 = 16 kJ/mol